Computed positions (nm), molecules relaxed and distorted. Atoms in the order of the SMILES, hydrogens last

**C=CC[C@@H](O)[C@@H](O)Cc1ccccc1**

Relaxed:
atom x y z
C1 -0.0958 -0.2265 0.2616
C2 -0.1284 -0.0994 0.2848
C3 -0.0297 0.0119 0.3000
C4 -0.0547 0.1268 0.2037
O5 0.0439 0.2250 0.2292
C6 -0.0528 0.0860 0.0569
O7 -0.0742 0.2078 -0.0140
C8 0.0770 0.0185 0.0132
C9 0.0758 -0.0100 -0.1344
C10 0.1363 0.0771 -0.2252
C11 0.1294 0.0531 -0.3623
C12 0.0616 -0.0583 -0.4102
C13 0.0010 -0.1458 -0.3205
C14 0.0079 -0.1215 -0.1840
H15 0.0078 -0.2569 0.2526
H16 -0.1710 -0.3034 0.2525
H17 -0.2333 -0.0730 0.2938
H18 0.0720 -0.0251 0.2870
H19 -0.0357 0.0535 0.4009
H20 -0.1543 0.1684 0.2229
H21 0.0336 0.2916 0.1604
H22 -0.1363 0.0175 0.0387
H23 -0.0618 0.1906 -0.1077
H24 0.0876 -0.0751 0.0681
H25 0.1608 0.0830 0.0396
H26 0.1901 0.1634 -0.1881
H27 0.1771 0.1213 -0.4312
H28 0.0564 -0.0771 -0.5165
H29 -0.0515 -0.2330 -0.3571
H30 -0.0393 -0.1899 -0.1145

64.9 kJ/mol higher:
atom x y z
C1 -0.0949 -0.2243 0.2578
C2 -0.1282 -0.1001 0.2887
C3 -0.0297 0.0125 0.2961
C4 -0.0511 0.1261 0.2059
O5 0.0430 0.2241 0.2270
C6 -0.0541 0.0855 0.0583
O7 -0.0723 0.2038 -0.0134
C8 0.0753 0.0159 0.0135
C9 0.0768 -0.0110 -0.1305
C10 0.1364 0.0773 -0.2267
C11 0.1273 0.0552 -0.3605
C12 0.0622 -0.0557 -0.4091
C13 0.0023 -0.1430 -0.3194
C14 0.0094 -0.1206 -0.1858
H15 0.0062 -0.2544 0.2513
H16 -0.1715 -0.3034 0.2523
H17 -0.2312 -0.0735 0.2977
H18 0.0687 -0.0243 0.2855
H19 -0.0356 0.0536 0.4022
H20 -0.1545 0.1707 0.2254
H21 0.0306 0.2880 0.1594
H22 -0.1325 0.0171 0.0400
H23 -0.0623 0.1916 -0.1061
H24 0.0863 -0.0746 0.0694
H25 0.1626 0.0843 0.0378
H26 0.1918 0.1650 -0.1874
H27 0.1813 0.1231 -0.4326
H28 0.0585 -0.0799 -0.5209
H29 -0.0511 -0.2351 -0.3542
H30 -0.0410 -0.1903 -0.1120

**CO[C@@H](Br)CCc1ccc(F)cc1**

Relaxed:
atom x y z
C1 0.1518 0.1949 -0.1937
O2 0.1173 0.0576 -0.2030
C3 -0.0164 0.0326 -0.1880
Br4 -0.1200 0.0942 -0.3475
C5 -0.0390 -0.1156 -0.1706
C6 0.0343 -0.1692 -0.0471
C7 -0.0048 -0.0969 0.0790
C8 -0.1298 -0.1178 0.1373
C9 -0.1693 -0.0476 0.2506
C10 -0.0814 0.0444 0.3050
F11 -0.1187 0.1130 0.4144
C12 0.0434 0.0679 0.2506
C13 0.0807 -0.0035 0.1371
H14 0.2601 0.2000 -0.1965
H15 0.1150 0.2373 -0.1000
H16 0.1098 0.2505 -0.2777
H17 -0.0601 0.0920 -0.1076
H18 -0.0044 -0.1668 -0.2603
H19 -0.1463 -0.1327 -0.1617
H20 0.1417 -0.1599 -0.0627
H21 0.0119 -0.2756 -0.0375
H22 -0.1977 -0.1900 0.0938
H23 -0.2657 -0.0632 0.2965
H24 0.1092 0.1403 0.2965
H25 0.1780 0.0140 0.0930

388.2 kJ/mol higher:
atom x y z
C1 0.1546 0.1927 -0.1907
O2 0.1397 0.0581 -0.1959
C3 -0.0210 0.0392 -0.1785
Br4 -0.1250 0.0927 -0.3508
C5 -0.0374 -0.1149 -0.1691
C6 0.0292 -0.1635 -0.0504
C7 -0.0007 -0.0941 0.0731
C8 -0.1349 -0.1175 0.1323
C9 -0.1757 -0.0504 0.2479
C10 -0.0822 0.0457 0.3122
F11 -0.1059 0.1164 0.4153
C12 0.0494 0.0639 0.2468
C13 0.0797 0.0137 0.1299
H14 0.2545 0.1958 -0.2185
H15 0.1147 0.2389 -0.0951
H16 0.1180 0.2454 -0.2728
H17 -0.0680 0.0925 -0.1113
H18 -0.0052 -0.1498 -0.2590
H19 -0.1462 -0.1258 -0.1628
H20 0.1473 -0.1558 -0.0604
H21 0.0126 -0.2706 -0.0266
H22 -0.1927 -0.1874 0.0972
H23 -0.2721 -0.0529 0.2903
H24 0.0979 0.1471 0.2967
H25 0.1861 0.0076 0.1081

**CO[C@@](O)(Cl)C[Si](C)(C)C**

Relaxed:
atom x y z
C1 0.1229 0.2288 0.1175
O2 0.1352 0.1783 -0.0147
C3 0.1795 0.0486 -0.0288
O4 0.1869 0.0222 -0.1625
Cl5 0.3536 0.0408 0.0406
C6 0.0970 -0.0578 0.0392
Si7 -0.0838 -0.0742 -0.0157
C8 -0.1539 -0.2119 0.0895
C9 -0.1795 0.0831 0.0160
C10 -0.0954 -0.1203 -0.1958
H11 0.0884 0.3311 0.1066
H12 0.2191 0.2271 0.1682
H13 0.0495 0.1722 0.1748
H14 0.2354 0.0948 -0.2034
H15 0.1464 -0.1533 0.0202
H16 0.1009 -0.0429 0.1471
H17 -0.1005 -0.3055 0.0727
H18 -0.1471 -0.1883 0.1958
H19 -0.2590 -0.2290 0.0660
H20 -0.1813 0.1088 0.1219
H21 -0.1369 0.1670 -0.0389
H22 -0.2830 0.0704 -0.0164
H23 -0.1991 -0.1410 -0.2229
H24 -0.0364 -0.2094 -0.2176
H25 -0.0587 -0.0398 -0.2593

420.9 kJ/mol higher:
atom x y z
C1 0.1099 0.2403 0.1107
O2 0.1367 0.1762 -0.0120
C3 0.1783 0.0396 -0.0369
O4 0.2113 0.0235 -0.1557
Cl5 0.3515 0.0512 0.0311
C6 0.0880 -0.0530 0.0390
Si7 -0.0745 -0.0737 -0.0209
C8 -0.1441 -0.2122 0.0796
C9 -0.1956 0.0789 0.0139
C10 -0.0966 -0.1150 -0.1949
H11 0.1054 0.3384 0.0972
H12 0.2205 0.2312 0.1591
H13 0.0532 0.1793 0.1782
H14 0.2242 0.1005 -0.2032
H15 0.1424 -0.1508 0.0187
H16 0.0903 -0.0462 0.1488
H17 -0.1091 -0.3033 0.0683
H18 -0.1551 -0.1950 0.1930
H19 -0.2578 -0.2209 0.0630
H20 -0.1726 0.1244 0.1201
H21 -0.1337 0.1639 -0.0359
H22 -0.2776 0.0656 -0.0254
H23 -0.1963 -0.1414 -0.2190
H24 -0.0305 -0.2022 -0.2143
H25 -0.0599 -0.0383 -0.2594